## Binding of pairs of molecules (calculated, isolated molecules, best geometry found, against the relaxed molecules far apart, machine-learned potential, ±0.004 eV)

| pair | binding energy (eV) | closest contact |
| --- | --- | --- |
| CSSCCCl with CC(N)=O (acetamide) | 0.353 | H···O 2.25 Å |
| c1ccncc1 (pyridine) with Oc1ccccc1 (phenol) | 0.432 | N···H 1.84 Å |
| C[C@@](N)(Br)C#N with S (hydrogen sulfide) | 0.218 | H···S 2.62 Å |
| COCOCO with CNC (dimethylamine) | 0.394 | H···N 1.83 Å |

22
CSSCCCl and CC(N)=O, binding energy 0.353 eV
C 0.3881 2.3923 1.6007
S 1.1670 2.5116 -0.0301
S 2.8530 1.3827 0.1271
C 2.3434 -0.2640 -0.4387
C 1.5363 -1.0037 0.6011
Cl 1.0620 -2.6105 -0.0397
H -0.3309 3.2099 1.6402
H -0.1365 1.4490 1.7182
H 1.1420 2.5376 2.3686
H 1.7869 -0.1621 -1.3678
H 3.2752 -0.7889 -0.6526
H 2.1146 -1.1794 1.5029
H 0.6116 -0.4906 0.8457
C -2.6569 -1.6428 -0.7762
C -1.8028 -0.4674 -0.3803
N -1.2262 0.2152 -1.3990
O -1.6151 -0.1627 0.7876
H -2.0344 -2.5363 -0.7444
H -3.4571 -1.7549 -0.0519
H -3.0721 -1.5395 -1.7764
H -1.3571 -0.0643 -2.3514
H -0.5909 0.9688 -1.1836

24
c1ccncc1 and Oc1ccccc1, binding energy 0.432 eV
C 2.1420 3.7478 -0.3579
C 2.5560 2.5621 -0.9498
C 1.6397 1.5266 -1.0730
N 0.3761 1.6148 -0.6488
C -0.0128 2.7596 -0.0804
C 0.8308 3.8493 0.0863
H 2.8274 4.5754 -0.2448
H 3.5658 2.4368 -1.3104
H 1.9229 0.5864 -1.5278
H -1.0417 2.7968 0.2519
H 0.4639 4.7511 0.5529
O -1.6158 -0.3512 -0.9302
C -1.3817 -1.4678 -0.2039
C -0.2394 -1.6309 0.5807
C -0.0566 -2.8058 1.3024
C -1.0012 -3.8233 1.2534
C -2.1397 -3.6533 0.4701
C -2.3330 -2.4862 -0.2550
H -0.8791 0.2846 -0.8226
H 0.4952 -0.8383 0.6271
H 0.8319 -2.9217 1.9077
H -0.8546 -4.7334 1.8163
H -2.8842 -4.4358 0.4227
H -3.2119 -2.3435 -0.8669

14
C[C@@](N)(Br)C#N and S, binding energy 0.218 eV
C 1.4796 1.1933 1.0066
C 0.4167 0.4684 0.2048
N -0.7450 0.2279 0.9576
Br 0.0733 1.6129 -1.4509
C 0.9207 -0.7893 -0.3563
N 1.3217 -1.7867 -0.7822
H 1.7504 0.5764 1.8619
H 1.0765 2.1415 1.3562
H 2.3567 1.3856 0.3972
H -1.4597 -0.2568 0.4272
H -1.1144 1.0813 1.3507
S -2.4468 -1.4992 -1.6623
H -1.2003 -1.6109 -2.1348
H -2.4294 -2.7445 -1.1758